## Enthalpies of isomers (calculated, isolated molecules, 298.15 K)

### C5H10NP (±1.4 kJ/mol)

| isomer | relative enthalpy (kJ/mol) |
| --- | --- |
| CC(C)C[P@H]C#N | 0.0 |
| CP(C)C=C=CN | 124.7 |

### C13H8N8O2 (±4 kJ/mol)

| isomer | relative enthalpy (kJ/mol) |
| --- | --- |
| COC(=O)n1nncc1/N=N/c1ccc2ncncc2c1C#N | 0.0 |
| CCc1c(C(=O)C(=O)c2nnc(C#N)[nH]2)ncc2nnncc12 | 53.0 |

### C11H16N4O2S (±1.2 kJ/mol)

| isomer | relative enthalpy (kJ/mol) |
| --- | --- |
| CC[C@H](O)[C@H](N[C@H]1NCCO1)c1cnsc1C#N | 8.0 |
| CC[C@H](O)[C@@H](N[C@@H]1NCCO1)c1cnsc1C#N | 0.0 |
| CC[C@H](O)[C@H](N[C@@H]1NCCO1)c1cnsc1C#N | 0.8 |
| CC[C@H](O)[C@@H](N[C@H]1NCCO1)c1cnsc1C#N | 6.8 |

### C9H11F3O (±2 kJ/mol)

| isomer | relative enthalpy (kJ/mol) |
| --- | --- |
| C=CC/C(=C\OC(F)(F)F)C1CC1 | 164.9 |
| C=CC[C@H]1CC[C@H](C(F)(F)F)C1=O | 8.4 |
| C=C(C)/C=C/OCC(=C)C(F)(F)F | 148.2 |
| CC(=O)C/C=C(\C1CC1)C(F)(F)F | 97.2 |
| C=C(C)[C@H]1CC[C@H](C(F)(F)F)C1=O | 0.0 |
| C=C[C@H]1CCC(=O)[C@@H](C(F)(F)F)C1 | 1.1 |
| CC(C)(C)c1cocc1C(F)(F)F | 12.9 |
| C=CC/C=C/[C@H]1C[C@@H]1OC(F)(F)F | 170.7 |